# Enthalpies of isomers, calculated (isolated molecules, 298.15 K, ±0.2 kcal/mol)

## C9H14N4O2S

isomer: enthalpy above the lowest of these (kcal/mol)
- CC(=O)[C@@]1(C[C@@H](S)n2ccnn2)CCON1: 0.0
- CC(=O)[C@@]1(C[C@H](S)n2ccnn2)CCON1: 1.0

## C7H9NS

- C#C[C@@H](C=C)S/C=C\N: 0.0
- C#C[C@@H](C=C)S/C=C/N: 1.3